Calculated reaction energies (isolated molecules, 298.15 K, ±0.7 kcal/mol)

reaction	type	reaction enthalpy (kcal/mol)
CCC1CCC([Si](C)(C)C)C1 + ClCl = CCC1CC([Si](C)(C)C)CC1Cl + Cl	chlorination of a saturated carbon	-32.6
CCC1CCC([Si](C)(C)C)C1 + ClCl = CCC1CCC(Cl)([Si](C)(C)C)C1 + Cl	chlorination of a saturated carbon	-33.5
CC(O)=CC(=O)Cc1ccc(C)cc1 + O[N+](=O)[O-] = CC(O)=CC(=O)Cc1ccc(C)cc1[N+](=O)[O-] + O	nitration of the aromatic ring with nitric acid	-28.9
CC(O)=CC(=O)Cc1ccc(C)cc1 + O = Cc1ccc(CC(=O)C(O)C(C)O)cc1	addition of water to the C=C bond	4.2
NC(=O)N1CCOC(Cl)C1 + ClCl = NC(=O)N1CCOC(Cl)C1Cl + Cl	chlorination of a saturated carbon	-31.3
NC(=O)N1CCOC(Cl)C1 + ClCl = NC(=O)N1CC(Cl)OCC1Cl + Cl	chlorination of a saturated carbon	-31.5
NC(=S)CCCO + ClCl = NC(=S)CCC(O)Cl + Cl	chlorination of a saturated carbon	-34.0
NC(=S)CCCO + C = CCCCO + NC=S	exchange of groups with methane	10.2
CC(=O)c1c[nH]c(-c2ccccc2)n1 + ClCl = O=C(CCl)c1c[nH]c(-c2ccccc2)n1 + Cl	chlorination of a saturated carbon	-24.6
CC(=O)c1c[nH]c(-c2ccccc2)n1 + CN = CN=C(C)c1c[nH]c(-c2ccccc2)n1 + O	imine formation with methylamine	-0.1
CCC(C)(C)CBr + Cl = CCC(C)(C)CCl + Br	exchange of bromine for chlorine	2.2
CCC(C)(C)CBr + N = CCC(C)(C)CN + Br	exchange of bromine for amino	6.7